**Conformers of Cc1nnc(S(=O)(=O)c2ncccc2/C=N\O)[nH]1, calculated (gas phase, atoms numbered as in the SMILES, hydrogens last, ±0.004 eV)**

conformer,shape,relative energy (eV)
1,N4-C5-S6-O7 -175°; C5-S6-C9-N10 47°; C13-C14-C15-N16 50°; C15-N16-O17-H26 176°,0.000
2,N4-C5-S6-O7 -177°; C5-S6-C9-N10 91°; C13-C14-C15-N16 46°; C15-N16-O17-H26 176°,0.004
3,N4-C5-S6-O7 172°; C5-S6-C9-N10 -34°; C13-C14-C15-N16 38°; C15-N16-O17-H26 175°,0.022